# Computed enthalpies of isomers (isolated molecules, 298.15 K, ±1.5 kJ/mol)

## C7H8OS2

isomer,ΔH relative to the lowest isomer listed (kJ/mol)
CC(=S)OCc1cccs1,0
COC(=S)Cc1cccs1,9
CSC(=S)Cc1ccco1,35
S/C=C\OCc1cccs1,66

## C14H15N3OS

isomer,ΔH relative to the lowest isomer listed (kJ/mol)
c1cc2ncc(SC[N@@]3[C@@H]4CCOC[C@@H]43)cc2cn1,0
c1cc2ncc(SC[N@]3[C@@H]4CCOC[C@@H]43)cc2cn1,6